Bond dissociation enthalpies (computed, isolated molecules, 298.15 K, some bonds left out, ±0.03 eV):

C[Si](C)(C)CC(=O)C=C(O)[SiH3]

bond	radicals formed	bond dissociation enthalpy (eV)
C-H	C[Si](C)(C)CC(=O)[C]=C(O)[SiH3] + hydrogen atom, [H]	4.964
C-O	C[Si](C)(C)CC(=O)C=[C][SiH3] + hydroxyl radical, [OH]	4.739
C-C	C[Si](C)(C)C[C]=O + [CH]=C(O)[SiH3]	4.517
C-H	[CH2][Si](C)(C)CC(=O)C=C(O)[SiH3] + hydrogen atom, [H]	4.401
O-H	C[Si](C)(C)CC(=O)C=C([O])[SiH3] + hydrogen atom, [H]	4.124
C-H	C[Si](C)(C)[CH]C(=O)C=C(O)[SiH3] + hydrogen atom, [H]	4.109
C-Si	methyl radical, [CH3] + C[Si](C)CC(=O)C=C(O)[SiH3]	4.062
Si-H	C[Si](C)(C)CC(=O)C=C(O)[SiH2] + hydrogen atom, [H]	3.921
C-C	[CH2][Si](C)(C)C + O=[C]C=C(O)[SiH3]	3.873
C-Si	C[Si](C)C + [CH2]C(=O)C=C(O)[SiH3]	3.837

C[Si](C)(C)CC(=O)C=CO

bond	radicals formed	bond dissociation enthalpy (eV)
C-O	[CH]=CC(=O)C[Si](C)(C)C + hydroxyl radical, [OH]	5.188
C-H	C[Si](C)(C)CC(=O)[C]=CO + hydrogen atom, [H]	5.027
C-C	C[Si](C)(C)C[C]=O + [CH]=CO	4.659
C-H	[CH2][Si](C)(C)CC(=O)C=CO + hydrogen atom, [H]	4.398
C-H	C[Si](C)(C)[CH]C(=O)C=CO + hydrogen atom, [H]	4.108
O-H	C[Si](C)(C)CC(=O)C=C[O] + hydrogen atom, [H]	4.101
C-Si	methyl radical, [CH3] + C[Si](C)CC(=O)C=CO	4.016
C-C	[CH2][Si](C)(C)C + O=[C]C=CO	3.883
C-Si	C[Si](C)C + [CH2]C(=O)C=CO	3.831

Cc1ccc(C(O)=CC(=O)CC(F)F)cc1

bond	radicals formed	bond dissociation enthalpy (eV)
C-F	Cc1ccc(C(O)=CC(=O)C[CH]F)cc1 + fluorine atom, [F]	5.260
C-H	Cc1ccc(C(O)=[C]C(=O)CC(F)F)cc1 + hydrogen atom, [H]	5.030
C-O	Cc1ccc([C]=CC(=O)CC(F)F)cc1 + hydroxyl radical, [OH]	4.933
C-H	Cc1[c]cc(C(O)=CC(=O)CC(F)F)cc1 + hydrogen atom, [H]	4.894
C-C	[CH]=C(O)c1ccc(C)cc1 + O=[C]CC(F)F	4.869
C-H	Cc1c[c]c(C(O)=CC(=O)CC(F)F)cc1 + hydrogen atom, [H]	4.848
C-C	methyl radical, [CH3] + O=C(C=C(O)c1cc[c]cc1)CC(F)F	4.511
C-H	Cc1ccc(C(O)=CC(=O)C[C](F)F)cc1 + hydrogen atom, [H]	4.435
O-H	Cc1ccc(C([O])=CC(=O)CC(F)F)cc1 + hydrogen atom, [H]	4.152
C-H	Cc1ccc(C(O)=CC(=O)[CH]C(F)F)cc1 + hydrogen atom, [H]	4.143
C-C	Cc1ccc(C(O)=C[C]=O)cc1 + [CH2]C(F)F	3.886
C-C	[CH2]C(=O)C=C(O)c1ccc(C)cc1 + F[CH]F	3.835
C-H	[CH2]c1ccc(C(O)=CC(=O)CC(F)F)cc1 + hydrogen atom, [H]	3.832

Cc1ccc(CC(=O)C=C(N)O)cc1

bond	radicals formed	bond dissociation enthalpy (eV)
C-O	Cc1ccc(CC(=O)C=[C]N)cc1 + hydroxyl radical, [OH]	5.219
C-C	Cc1ccc(C[C]=O)cc1 + [CH]=C(N)O	5.134
C-H	Cc1ccc(CC(=O)[C]=C(N)O)cc1 + hydrogen atom, [H]	5.104
C-H	Cc1[c]cc(CC(=O)C=C(N)O)cc1 + hydrogen atom, [H]	4.874
C-H	Cc1c[c]c(CC(=O)C=C(N)O)cc1 + hydrogen atom, [H]	4.849
C-C	methyl radical, [CH3] + NC(O)=CC(=O)Cc1cc[c]cc1	4.477
N-H	Cc1ccc(CC(=O)C=C([NH])O)cc1 + hydrogen atom, [H]	4.113
C-H	[CH2]c1ccc(CC(=O)C=C(N)O)cc1 + hydrogen atom, [H]	3.838
O-H	Cc1ccc(CC(=O)C=C(N)[O])cc1 + hydrogen atom, [H]	3.777
C-C	[CH2]c1ccc(C)cc1 + NC(O)=C[C]=O	3.326

Cc1ccc(CC(=O)C=C(O)C2CO2)cc1

bond	radicals formed	bond dissociation enthalpy (eV)
C-O	Cc1ccc(CC(=O)C=[C]C2CO2)cc1 + hydroxyl radical, [OH]	5.199
C-H	Cc1ccc(CC(=O)[C]=C(O)C2CO2)cc1 + hydrogen atom, [H]	5.103
C-H	Cc1c[c]c(CC(=O)C=C(O)C2CO2)cc1 + hydrogen atom, [H]	4.885
C-H	Cc1[c]cc(CC(=O)C=C(O)C2CO2)cc1 + hydrogen atom, [H]	4.884
C-C	Cc1ccc(C[C]=O)cc1 + [CH]=C(O)C1CO1	4.765
C-H	Cc1ccc(CC(=O)C=C(O)C2[CH]O2)cc1 + hydrogen atom, [H]	4.521
C-C	methyl radical, [CH3] + O=C(C=C(O)C1CO1)Cc1cc[c]cc1	4.488
C-H	Cc1ccc(CC(=O)C=C(O)[C]2CO2)cc1 + hydrogen atom, [H]	4.212
C-C	Cc1cc[c]cc1 + [CH2]C(=O)C=C(O)C1CO1	4.210
O-H	Cc1ccc(CC(=O)C=C([O])C2CO2)cc1 + hydrogen atom, [H]	4.209
C-H	[CH2]c1ccc(CC(=O)C=C(O)C2CO2)cc1 + hydrogen atom, [H]	3.875
C-H	Cc1ccc([CH]C(=O)C=C(O)C2CO2)cc1 + hydrogen atom, [H]	3.573
C-C	[CH2]c1ccc(C)cc1 + O=[C]C=C(O)C1CO1	3.319

Cc1ccc(CC(=O)C=C(O)Cl)cc1

bond	radicals formed	bond dissociation enthalpy (eV)
C-O	Cc1ccc(CC(=O)C=[C]Cl)cc1 + hydroxyl radical, [OH]	5.185
C-H	Cc1ccc(CC(=O)[C]=C(O)Cl)cc1 + hydrogen atom, [H]	5.128
C-H	Cc1[c]cc(CC(=O)C=C(O)Cl)cc1 + hydrogen atom, [H]	4.884
C-H	Cc1c[c]c(CC(=O)C=C(O)Cl)cc1 + hydrogen atom, [H]	4.881
C-C	Cc1ccc(C[C]=O)cc1 + [CH]=C(O)Cl	4.805
C-C	methyl radical, [CH3] + O=C(C=C(O)Cl)Cc1cc[c]cc1	4.495
C-C	Cc1cc[c]cc1 + [CH2]C(=O)C=C(O)Cl	4.197
C-H	[CH2]c1ccc(CC(=O)C=C(O)Cl)cc1 + hydrogen atom, [H]	3.880
O-H	Cc1ccc(CC(=O)C=C([O])Cl)cc1 + hydrogen atom, [H]	3.833
C-H	Cc1ccc([CH]C(=O)C=C(O)Cl)cc1 + hydrogen atom, [H]	3.549
C-C	[CH2]c1ccc(C)cc1 + O=[C]C=C(O)Cl	3.354